**Calculated bond lengths and angles of C#CCOc1nc(/C=C\C=N/O)ns1 (gas phase, atoms numbered as in the SMILES, hydrogens last)**

| bond | length (Å) |
| --- | --- |
| C1#C2 | 1.204 |
| C2-C3 | 1.458 |
| C3-O4 | 1.441 |
| O4-C5 | 1.326 |
| C5:N6 | 1.298 |
| N6:C7 | 1.376 |
| C7-C8 | 1.457 |
| C8=C9 | 1.347 |
| C9-C10 | 1.453 |
| C10=N11 | 1.286 |
| N11-O12 | 1.400 |
| C7:N13 | 1.319 |
| N13:S14 | 1.653 |
| S14:C5 | 1.723 |
| C1-H15 | 1.062 |
| C3-H16 | 1.088 |
| C3-H17 | 1.085 |
| C8-H18 | 1.081 |
| C9-H19 | 1.080 |
| C10-H20 | 1.079 |
| O12-H21 | 0.959 |

| angle | value (degrees) |
| --- | --- |
| C1-C2-C3 | 179.5 |
| C2-C3-O4 | 112.1 |
| C3-O4-C5 | 114.9 |
| O4-C5-N6 | 125.9 |
| O4-C5-S14 | 121.0 |
| N6-C5-S14 | 113.1 |
| C5-N6-C7 | 108.1 |
| N6-C7-C8 | 122.9 |
| N6-C7-N13 | 119.0 |
| C8-C7-N13 | 118.1 |
| C7-C8-C9 | 128.6 |
| C8-C9-C10 | 126.6 |
| C9-C10-N11 | 125.4 |
| C10-N11-O12 | 112.1 |